## Tautomers (calculated, gas phase, 298.15 K, ±0.016 eV)

tautomer A,tautomer B,ΔH (A to B) (eV),ΔG (A to B) (eV),B at equilibrium (%)
COCC(S)=CC#N,COCC(=S)CC#N,0.169,0.157,<1
COC=C(S)CC#N,COCC(=S)CC#N,0.109,0.138,<1
COC=C(S)COC(F)(F)F,COCC(=S)COC(F)(F)F,0.210,0.237,<1
COCC(S)=COC(F)(F)F,COCC(=S)COC(F)(F)F,0.125,0.125,<1
C=C(S)COC,COCC(C)=S,-0.039,-0.054,89
COC=C(C)S,COCC(C)=S,0.117,0.134,<1
COCC=C(S)C(F)(F)F,COCCC(=S)C(F)(F)F,-0.026,-0.014,63
COCC=C(S)Cl,COCCC(=S)Cl,-0.202,-0.206,>99
COCC=C(S)Oc1ccccc1,COCCC(=S)Oc1ccccc1,-0.499,-0.483,>99
COCC=C(S)[N+](=O)[O-],COCCC(=S)[N+](=O)[O-],0.038,0.018,33
COCC=C(N)S,COCCC(N)=S,-0.668,-0.649,>99
COCCC(=N)S,COCCC(N)=S,-0.445,-0.425,>99